# Calculated proton affinities (gas phase, 298.15 K, from a machine-learned potential, ±0.6 kcal/mol)

## CS(=O)C=Cc1cccc(N)c1

ion formed: atom, proton affinity (kcal/mol)
CS(=[OH+])C=Cc1cccc(N)c1: O, 220.9
CS(=O)C=Cc1cccc([NH3+])c1: N, 211.0

## C=CCC(=O)c1cccc(C(=O)OC)c1

C=CCC(=[OH+])c1cccc(C(=O)OC)c1: O, 209.6
C=CCC(=O)c1cccc(C(=[OH+])OC)c1: O, 201.6
C=CCC(=O)c1cccc(C(=O)[OH+]C)c1: O, 179.8